Conformers (computed, gas phase, atoms numbered as in the SMILES, hydrogens last, from a machine-learned potential, ±0.4 kJ/mol)

C=C[P@@H]Cc1ccc(Cl)cc1:

| conformer | shape | energy above the lowest (kJ/mol) |
| --- | --- | --- |
| 1 | C1-C2-P3-C4 125°; C2-P3-C4-C5 49°; P3-C4-C5-C6 81° | 0.0 |
| 2 | C1-C2-P3-C4 -106°; C2-P3-C4-C5 57°; P3-C4-C5-C6 -90° | 2.2 |
| 3 | C1-C2-P3-C4 121°; C2-P3-C4-C5 -74°; P3-C4-C5-C6 99° | 2.4 |
| 4 | C1-C2-P3-C4 127°; C2-P3-C4-C5 166°; P3-C4-C5-C6 72° | 3.5 |
| 5 | C1-C2-P3-C4 -109°; C2-P3-C4-C5 -70°; P3-C4-C5-C6 103° | 4.0 |

c1nsnc1CCC[C@@H]1[C@@H]2CCOC[C@@H]12:

| conformer | shape | energy above the lowest (kJ/mol) |
| --- | --- | --- |
| 1 | N4-C5-C6-C7 25°; C5-C6-C7-C8 60°; C6-C7-C8-C9 54°; C7-C8-C9-C10 -94° | 0.0 |
| 2 | N4-C5-C6-C7 -39°; C5-C6-C7-C8 -75°; C6-C7-C8-C9 66°; C7-C8-C9-C10 -94° | 2.8 |
| 3 | N4-C5-C6-C7 98°; C5-C6-C7-C8 -66°; C6-C7-C8-C9 -72°; C7-C8-C9-C10 156° | 3.1 |
| 4 | N4-C5-C6-C7 64°; C5-C6-C7-C8 63°; C6-C7-C8-C9 -178°; C7-C8-C9-C10 150° | 3.8 |
| 5 | N4-C5-C6-C7 100°; C5-C6-C7-C8 -64°; C6-C7-C8-C9 -179°; C7-C8-C9-C10 151° | 5.7 |

c1nsnc1CCC[C@@H]1[C@@H]2CCOC[C@H]12:

| conformer | shape | energy above the lowest (kJ/mol) |
| --- | --- | --- |
| 1 | N4-C5-C6-C7 86°; C5-C6-C7-C8 178°; C6-C7-C8-C9 -180°; C7-C8-C9-C10 -86° | 0.0 |
| 2 | N4-C5-C6-C7 104°; C5-C6-C7-C8 -64°; C6-C7-C8-C9 -179°; C7-C8-C9-C10 158° | 1.0 |
| 3 | N4-C5-C6-C7 102°; C5-C6-C7-C8 -66°; C6-C7-C8-C9 178°; C7-C8-C9-C10 157° | 1.1 |
| 4 | N4-C5-C6-C7 88°; C5-C6-C7-C8 -179°; C6-C7-C8-C9 66°; C7-C8-C9-C10 -99° | 2.4 |
| 5 | N4-C5-C6-C7 89°; C5-C6-C7-C8 178°; C6-C7-C8-C9 67°; C7-C8-C9-C10 157° | 3.5 |

c1nsnc1CCC[C@@H]1[C@H]2CCOC[C@H]12:

| conformer | shape | energy above the lowest (kJ/mol) |
| --- | --- | --- |
| 1 | N4-C5-C6-C7 41°; C5-C6-C7-C8 74°; C6-C7-C8-C9 -68°; C7-C8-C9-C10 165° | 0.0 |
| 2 | N4-C5-C6-C7 103°; C5-C6-C7-C8 -59°; C6-C7-C8-C9 -58°; C7-C8-C9-C10 -74° | 1.4 |
| 3 | N4-C5-C6-C7 -66°; C5-C6-C7-C8 -62°; C6-C7-C8-C9 179°; C7-C8-C9-C10 -80° | 2.0 |
| 4 | N4-C5-C6-C7 120°; C5-C6-C7-C8 -66°; C6-C7-C8-C9 -65°; C7-C8-C9-C10 167° | 2.0 |
| 5 | N4-C5-C6-C7 -98°; C5-C6-C7-C8 64°; C6-C7-C8-C9 -179°; C7-C8-C9-C10 -82° | 3.3 |

C=C(C)/C=C\N(C)C[N+](=O)[O-]:

| conformer | shape | energy above the lowest (kJ/mol) |
| --- | --- | --- |
| 1 | C1-C2-C4-C5 33°; C4-C5-N6-C7 -170°; C5-N6-C8-N9 70°; N6-C8-N9-O10 -1° | 0.0 |
| 2 | C1-C2-C4-C5 48°; C4-C5-N6-C7 176°; C5-N6-C8-N9 62°; N6-C8-N9-O10 -163° | 0.9 |
| 3 | C1-C2-C4-C5 55°; C4-C5-N6-C7 169°; C5-N6-C8-N9 63°; N6-C8-N9-O10 -164° | 1.2 |
| 4 | C1-C2-C4-C5 153°; C4-C5-N6-C7 -61°; C5-N6-C8-N9 74°; N6-C8-N9-O10 -10° | 6.5 |
| 5 | C1-C2-C4-C5 50°; C4-C5-N6-C7 14°; C5-N6-C8-N9 80°; N6-C8-N9-O10 74° | 6.9 |

NS(=O)(=O)c1cc(CCC[C@@H]2N[C@@]3([N+](=O)[O-])CC[C@H]3S2)c[nH]1:

| conformer | shape | energy above the lowest (kJ/mol) |
| --- | --- | --- |
| 1 | H23-N1-S2-O3 20°; N1-S2-C5-C6 94°; C6-C7-C8-C9 50°; C7-C8-C9-C10 71°; C8-C9-C10-C11 -74° | 0.0 |
| 2 | H23-N1-S2-O3 11°; N1-S2-C5-C6 88°; C6-C7-C8-C9 -62°; C7-C8-C9-C10 -55°; C8-C9-C10-C11 -57° | 4.2 |
| 3 | H23-N1-S2-O3 -7°; N1-S2-C5-C6 -90°; C6-C7-C8-C9 65°; C7-C8-C9-C10 63°; C8-C9-C10-C11 -179° | 4.6 |
| 4 | H23-N1-S2-O3 -180°; N1-S2-C5-C6 -81°; C6-C7-C8-C9 -89°; C7-C8-C9-C10 64°; C8-C9-C10-C11 -179° | 5.7 |
| 5 | H23-N1-S2-O3 5°; N1-S2-C5-C6 89°; C6-C7-C8-C9 108°; C7-C8-C9-C10 -62°; C8-C9-C10-C11 179° | 6.8 |